## Bond lengths and angles, calculated (gas phase, atoms numbered as in the SMILES, hydrogens last)

### COC(=O)[C@H](CCP(C)C)Nc1ccn[nH]1

bond: length (Å)
C1-O2: 1.435
O2-C3: 1.338
C3=O4: 1.205
C3-C5: 1.510
C5-C6: 1.548
C6-C7: 1.528
C7-P8: 1.847
P8-C9: 1.833
P8-C10: 1.832
C5-N11: 1.451
N11-C12: 1.386
C12:C13: 1.381
C13:C14: 1.410
C14:N15: 1.325
N15:N16: 1.359
N16:C12: 1.353

angle: value (degrees)
C1-O2-C3: 114.3
O2-C3-O4: 124.1
O2-C3-C5: 111.6
O4-C3-C5: 124.2
C3-C5-C6: 108.7
C3-C5-N11: 107.0
C6-C5-N11: 114.8
C5-C6-C7: 112.9
C6-C7-P8: 111.9
C7-P8-C9: 100.0
C7-P8-C10: 99.3
C9-P8-C10: 100.1
C5-N11-C12: 117.6
N11-C12-C13: 131.5

### COC(=O)[C@H](CCc1nn[nH]n1)c1cnncc1NC(N)=O

bond: length (Å)
C1-O2: 1.437
O2-C3: 1.327
C3=O4: 1.214
C3-C5: 1.514
C5-C6: 1.544
C6-C7: 1.530
C7-C8: 1.489
C8:N9: 1.354
N9:N10: 1.311
N10:N11: 1.314
N11:N12: 1.322
C5-C13: 1.518
C13:C14: 1.395
C14:N15: 1.326
N15:N16: 1.335
N16:C17: 1.326
C17:C18: 1.407
C18-N19: 1.386
N19-C20: 1.384
C20-N21: 1.375
C20=O22: 1.212
N12:C8: 1.328
C18:C13: 1.394

angle: value (degrees)
C1-O2-C3: 115.1
O2-C3-O4: 123.3
O2-C3-C5: 112.1
O4-C3-C5: 124.6
C3-C5-C6: 111.0
C3-C5-C13: 110.3
C6-C5-C13: 113.0
C5-C6-C7: 112.6
C6-C7-C8: 113.5
C7-C8-N9: 123.3
C7-C8-N12: 124.5
N9-C8-N12: 112.1
C8-N9-N10: 106.4
N9-N10-N11: 105.5

### COC(=O)[C@H](CN)Oc1nc(NC2CC2)sc1OCNO

bond: length (Å)
C1-O2: 1.436
O2-C3: 1.336
C3=O4: 1.205
C3-C5: 1.517
C5-C6: 1.534
C6-N7: 1.449
C5-O8: 1.418
O8-C9: 1.360
C9:N10: 1.368
N10:C11: 1.304
C11-N12: 1.372
N12-C13: 1.429
C13-C14: 1.497
C14-C15: 1.502
C11:S16: 1.734
S16:C17: 1.752
C17-O18: 1.350
O18-C19: 1.459
C19-N20: 1.414
N20-O21: 1.420
C17:C9: 1.355
C15-C13: 1.503

angle: value (degrees)
C1-O2-C3: 114.3
O2-C3-O4: 123.9
O2-C3-C5: 111.2
O4-C3-C5: 124.9
C3-C5-C6: 111.0
C3-C5-O8: 110.1
C6-C5-O8: 105.7
C5-C6-N7: 115.9
C5-O8-C9: 115.7
O8-C9-N10: 120.5
O8-C9-C17: 122.1
N10-C9-C17: 117.4
C9-N10-C11: 109.5
N10-C11-N12: 123.0

### COC(=O)[C@H](CNC(C)=O)NNc1cc(S)on1

bond: length (Å)
C1-O2: 1.432
O2-C3: 1.339
C3=O4: 1.204
C3-C5: 1.516
C5-C6: 1.536
C6-N7: 1.444
N7-C8: 1.358
C8-C9: 1.508
C8=O10: 1.221
C5-N11: 1.455
N11-N12: 1.418
N12-C13: 1.365
C13:C14: 1.426
C14:C15: 1.354
C15-S16: 1.739
C15:O17: 1.340
O17:N18: 1.414
N18:C13: 1.317

angle: value (degrees)
C1-O2-C3: 114.6
O2-C3-O4: 123.8
O2-C3-C5: 110.6
O4-C3-C5: 125.6
C3-C5-C6: 111.6
C3-C5-N11: 108.7
C6-C5-N11: 114.9
C5-C6-N7: 111.1
C6-N7-C8: 120.5
N7-C8-C9: 115.5
N7-C8-O10: 122.3
C9-C8-O10: 122.2
C5-N11-N12: 111.6
N11-N12-C13: 118.6

### COC(=O)[C@H](CO)[C@@](CC(C)(C)C)(Oc1nnns1)S(N)(=O)=O

bond: length (Å)
C1-O2: 1.433
O2-C3: 1.332
C3=O4: 1.204
C3-C5: 1.523
C5-C6: 1.545
C6-O7: 1.411
C5-C8: 1.549
C8-C9: 1.531
C9-C10: 1.552
C10-C11: 1.532
C10-C12: 1.534
C10-C13: 1.529
C8-O14: 1.451
O14-C15: 1.317
C15:N16: 1.308
N16:N17: 1.360
N17:N18: 1.272
N18:S19: 1.688
C8-S20: 1.872
S20-N21: 1.618
S20=O22: 1.422
S20=O23: 1.432
S19:C15: 1.709

angle: value (degrees)
C1-O2-C3: 115.1
O2-C3-O4: 124.4
O2-C3-C5: 111.7
O4-C3-C5: 123.9
C3-C5-C6: 109.1
C3-C5-C8: 111.8
C6-C5-C8: 118.9
C5-C6-O7: 115.1
C5-C8-C9: 114.2
C5-C8-O14: 100.7
C5-C8-S20: 112.5
C9-C8-O14: 112.2
C9-C8-S20: 109.3
O14-C8-S20: 107.4

### COC(=O)[C@H](CO)C1CCC1

bond: length (Å)
C1-O2: 1.434
O2-C3: 1.338
C3=O4: 1.212
C3-C5: 1.507
C5-C6: 1.530
C6-O7: 1.410
C5-C8: 1.530
C8-C9: 1.545
C9-C10: 1.545
C10-C11: 1.544
C11-C8: 1.545

angle: value (degrees)
C1-O2-C3: 114.7
O2-C3-O4: 122.7
O2-C3-C5: 112.6
O4-C3-C5: 124.7
C3-C5-C6: 109.7
C3-C5-C8: 111.3
C6-C5-C8: 112.0
C5-C6-O7: 113.4
C5-C8-C9: 120.5
C5-C8-C11: 121.9
C9-C8-C11: 88.1
C8-C9-C10: 87.9
C9-C10-C11: 88.1
C10-C11-C8: 87.9